# Calculated deprotonation enthalpies of C=CC(C#N)N=C=O (gas phase, 298.15 K, machine-learned potential, ±0.5 kcal/mol)

ion formed: atom, deprotonation enthalpy (kcal/mol)
C=C[C-](C#N)N=C=O: C, 337.4